Computed tautomeric equilibria (isolated molecules, 298.15 K, ±2 kJ/mol):

tautomer A,tautomer B,ΔH (A to B) (kJ/mol),ΔG (A to B) (kJ/mol)
CC(=O)OCCC(C)=[N+]([O-])O,CC(=O)OCCC(C)[N+](=O)[O-],-48,-45
C=C(O)OCCC(C)[N+](=O)[O-],CC(=O)OCCC(C)[N+](=O)[O-],-114,-112
C=C(O)OCCC(C)=[N+]([O-])O,CC(=O)OCCC(C)[N+](=O)[O-],-159,-156
CC(=O)N1CCC(CO)C=C1O,CC(=O)N1CCC(CO)CC1=O,-58,-58
C=C(O)N1CCC(CO)CC1=O,CC(=O)N1CCC(CO)CC1=O,-70,-69
C=C(O)N1CCC(CO)C=C1O,CC(=O)N1CCC(CO)CC1=O,-174,-174